**Computed proton affinities (gas phase, 298.15 K, ±0.02 eV)**

Nc1ccccc1O:

ion formed	atom	proton affinity (eV)
[NH3+]c1ccccc1O	N	9.297

Nc1ccccc1S:

ion formed	atom	proton affinity (eV)
[NH3+]c1ccccc1S	N	9.152
Nc1ccccc1[SH2+]	S	8.221

OCc1ccccc1F:

ion formed	atom	proton affinity (eV)
[OH2+]Cc1ccccc1F	O	8.285

OCc1ccccc1S:

ion formed	atom	proton affinity (eV)
[OH2+]Cc1ccccc1S	O	8.534
OCc1ccccc1[SH2+]	S	8.510

Oc1ccccc1F:

ion formed	atom	proton affinity (eV)
[OH2+]c1ccccc1F	O	7.478

Oc1ccccc1O:

ion formed	atom	proton affinity (eV)
Oc1ccccc1[OH2+]	O	7.860

Sc1ccccc1Br:

ion formed	atom	proton affinity (eV)
[SH2+]c1ccccc1Br	S	8.158

Sc1ccccc1Cl:

ion formed	atom	proton affinity (eV)
[SH2+]c1ccccc1Cl	S	8.133

Cc1cc(O)ccc1S:

ion formed	atom	proton affinity (eV)
Cc1cc(O)ccc1[SH2+]	S	8.415
Cc1cc([OH2+])ccc1S	O	7.807

Nc1ccc(S)cc1N:

ion formed	atom	proton affinity (eV)
Nc1cc(S)ccc1[NH3+]	N	9.349
Nc1ccc(S)cc1[NH3+]	N	9.332
Nc1ccc([SH2+])cc1N	S	8.589